**Calculated vibrations of COC(=O)[C@@H]1CC[C@@H](CC(=O)O)C1=O, C9H12O5 (gas phase, harmonic)**

Vibrational wavenumbers, cm⁻¹: 31, 40, 48, 91, 102, 112, 156, 189, 212, 237, 250, 299, 331, 381, 428, 494, 521, 548, 581, 627, 655, 680, 720, 770, 818, 849, 902, 908, 924, 964, 992, 1017, 1050, 1078, 1129, 1151, 1163, 1179, 1185, 1193, 1215, 1240, 1252, 1289, 1308, 1324, 1331, 1338, 1376, 1393, 1427, 1459, 1479, 1497, 1500, 1508, 1513, 1782, 1808, 1812, 3029, 3063, 3064, 3067, 3069, 3083, 3109, 3117, 3129, 3151, 3183, 3769
Zero-point energy: 5.684 eV
Entropy at 298.15 K (vibrations below 60 cm^-1 counted as 60): 493.8 J/(mol K)
Rotational constants (GHz): 1.469, 0.385, 0.350